# Electron affinities of radicals (calculated, isolated molecules, 298.15 K, from a machine-learned potential, ±2 kJ/mol)

radical	anion	electron affinity (kJ/mol)
O=C([CH]Cl)OCF	O=C([CH-]Cl)OCF	222
[O]CN1C=CCC1	[O-]CN1C=CCC1	216
[CH2]S(=O)(=O)C(N)CC=O	[CH2-]S(=O)(=O)C(N)CC=O	253
CS(=O)(=O)[C](N)CC=O	CS(=O)(=O)[C-](N)CC=O	162
CS(=O)(=O)C(N)[CH]C=O	CS(=O)(=O)C(N)[CH-]C=O	265